Computed positions (Å), displacements from the relaxed shape (Å), forces (eV/Å, ±0.009) and work on the way back, half of force times distance (eV), distorted molecules. Atoms in the order of the SMILES, hydrogens last

# CC(=O)NCC(=O)N(C)C[Si](C)(C)C

Positions:
C1 4.014 -0.217 3.804
C2 2.480 -0.093 3.601
O3 1.741 -0.181 4.601
N4 2.052 0.174 2.403
C5 0.602 0.284 2.160
C6 0.522 0.643 0.664
O7 1.509 0.603 -0.058
N8 -0.742 0.820 0.172
C9 -1.932 0.806 0.997
C10 -0.988 1.202 -1.260
Si11 -1.155 -0.309 -2.398
C12 0.314 -1.332 -2.319
C13 -2.734 -1.272 -1.834
C14 -1.424 0.400 -4.107
H15 4.299 0.599 4.475
H16 4.176 -1.238 4.333
H17 4.500 -0.151 2.908
H18 2.643 0.263 1.584
H19 0.269 1.042 2.688
H20 0.088 -0.613 2.380
H21 -2.802 0.300 0.443
H22 -1.808 0.222 1.898
H23 -2.245 1.889 1.261
H24 0.017 1.647 -1.550
H25 -1.703 1.888 -1.227
H26 0.559 -1.732 -1.386
H27 1.175 -0.916 -2.685
H28 0.240 -2.133 -3.106
H29 -2.830 -2.089 -2.452
H30 -3.562 -0.626 -1.892
H31 -2.561 -1.656 -0.845
H32 -2.304 1.042 -4.122
H33 -1.626 -0.466 -4.782
H34 -0.632 1.052 -4.463

Displacements:
C1 0.056 0.001 -0.041
C2 0.015 0.011 -0.065
O3 0.058 0.039 0.001
N4 0.013 0.032 -0.005
C5 -0.040 -0.007 0.037
C6 0.026 0.034 0.022
O7 0.022 -0.082 0.021
N8 0.012 0.031 0.001
C9 0.005 -0.013 -0.010
C10 -0.065 0.017 -0.031
Si11 0.020 -0.029 0.004
C12 -0.025 0.031 0.062
C13 -0.072 -0.001 0.013
C14 0.050 -0.021 -0.001
H15 0.007 0.012 -0.018
H16 0.001 -0.079 -0.011
H17 -0.001 0.020 0.005
H18 -0.020 0.008 -0.043
H19 0.062 -0.044 -0.045
H20 -0.012 0.011 0.006
H21 -0.034 -0.076 -0.020
H22 -0.020 -0.025 -0.019
H23 -0.040 0.045 -0.012
H24 0.050 -0.090 -0.015
H25 0.067 0.013 0.053
H26 0.037 0.033 -0.001
H27 -0.051 -0.118 -0.016
H28 0.020 0.069 -0.038
H29 -0.010 0.028 0.066
H30 0.012 0.049 -0.044
H31 -0.044 0.018 -0.003
H32 0.061 -0.008 0.005
H33 -0.010 -0.088 0.053
H34 -0.003 0.027 -0.025

Forces:
C1 -2.324 -1.492 2.773
C2 1.312 -0.278 3.744
O3 0.386 -0.051 -1.289
N4 -1.564 0.018 -1.836
C5 3.749 -1.694 -3.472
C6 -1.547 -1.121 -0.411
O7 0.138 0.494 -0.050
N8 0.046 -0.093 -0.176
C9 -1.631 0.951 -0.415
C10 5.410 -2.980 0.855
Si11 -2.059 1.058 0.440
C12 -0.853 -1.995 -1.833
C13 2.671 1.432 0.441
C14 -0.537 -0.648 -0.149
H15 0.059 -0.334 -0.112
H16 -0.066 1.846 -0.953
H17 1.556 0.016 -2.191
H18 -0.181 -0.109 0.229
H19 -1.955 3.471 2.826
H20 -0.446 -0.935 0.273
H21 1.336 0.899 0.608
H22 0.167 0.114 0.235
H23 0.322 -1.719 -0.291
H24 -1.268 -0.081 0.010
H25 -3.088 2.954 -0.309
H26 0.143 -0.847 1.446
H27 2.170 1.899 -0.577
H28 -0.504 0.107 1.001
H29 -0.556 -1.847 -1.508
H30 -1.194 0.628 0.066
H31 -0.145 0.004 0.578
H32 -0.267 -0.159 0.089
H33 0.333 0.835 0.124
H34 0.389 -0.344 -0.163

Work:
C1 0.123
C2 0.113
O3 -0.010
N4 0.005
C5 0.133
C6 0.044
O7 0.019
N8 0.001
C9 0.008
C10 0.214
Si11 0.035
C12 0.077
C13 0.094
C14 0.007
H15 0.001
H16 0.068
H17 0.006
H18 0.004
H19 0.201
H20 0.002
H21 0.063
H22 0.005
H23 0.043
H24 0.028
H25 0.092
H26 0.012
H27 0.163
H28 0.020
H29 0.073
H30 -0.007
H31 -0.002
H32 0.007
H33 0.035
H34 0.003

Sum of the work: 1.682 eV. Energy above the relaxed shape: 1.651 eV

# CCC[C@@](C)(O)C#N

Positions:
C1 0.721 2.321 -1.251
C2 0.560 0.735 -1.073
C3 -0.207 0.423 0.232
C4 -0.452 -1.083 0.439
C5 -1.142 -1.331 1.716
O6 -1.310 -1.713 -0.585
C7 0.988 -1.748 0.717
N8 2.127 -2.131 0.524
H9 1.266 2.719 -0.426
H10 1.312 2.455 -2.250
H11 -0.056 2.859 -1.239
H12 0.065 0.489 -1.934
H13 1.554 0.411 -1.203
H14 -1.301 0.875 0.238
H15 0.322 0.841 1.053
H16 -1.405 -2.351 1.774
H17 -2.093 -0.755 1.572
H18 -0.597 -0.823 2.635
H19 -0.544 -1.638 -1.375

Displacements:
C1 -0.083 0.062 -0.047
C2 -0.032 -0.024 -0.017
C3 -0.036 -0.001 0.016
C4 -0.066 -0.012 -0.018
C5 0.047 -0.011 -0.005
O6 -0.189 -0.039 0.011
C7 0.052 -0.009 0.138
N8 0.152 0.109 -0.135
H9 -0.119 0.068 -0.056
H10 -0.024 -0.038 -0.126
H11 0.093 0.073 -0.015
H12 0.023 0.096 -0.006
H13 -0.004 0.162 -0.154
H14 -0.139 -0.007 0.047
H15 -0.037 0.006 -0.026
H16 -0.075 0.036 -0.096
H17 0.070 0.090 -0.039
H18 0.082 0.078 0.049
H19 0.093 -0.081 0.042

Forces:
C1 6.708 -4.998 -1.616
C2 -0.596 3.967 1.711
C3 -1.877 -0.529 -2.060
C4 1.422 -0.792 1.158
C5 -1.260 3.180 1.724
O6 5.845 1.382 -2.022
C7 3.161 -0.941 -3.167
N8 -4.838 1.545 1.289
H9 1.096 0.106 0.472
H10 -1.030 0.127 1.938
H11 -6.550 3.515 -0.506
H12 -1.678 -1.233 -1.978
H13 1.088 -1.048 0.695
H14 2.234 -0.624 -0.282
H15 0.438 0.168 0.862
H16 0.033 -1.105 0.713
H17 0.396 -0.547 0.575
H18 -1.023 -1.532 -1.830
H19 -3.569 -0.640 2.324

Work:
C1 0.395
C2 0.053
C3 -0.018
C4 0.053
C5 0.051
O6 0.590
C7 0.132
N8 0.370
H9 0.075
H10 0.112
H11 0.172
H12 0.073
H13 0.141
H14 0.160
H15 0.019
H16 0.055
H17 0.022
H18 0.147
H19 0.091

Sum of the work: 2.694 eV. Energy above the relaxed shape: 2.662 eV

# C=C[C@@H](CF)O/C=C/B(O)O

Positions:
C1 -2.261 -1.146 -0.743
C2 -1.532 -0.083 -1.093
C3 -0.053 -0.212 -1.437
C4 0.096 -0.196 -2.937
F5 1.442 -0.431 -3.243
O6 0.653 0.957 -0.972
C7 0.948 1.010 0.320
C8 0.592 0.197 1.359
B9 1.068 0.510 2.766
O10 1.808 1.584 3.022
O11 0.729 -0.298 3.825
H12 -3.307 -1.103 -0.534
H13 -1.763 -2.171 -0.624
H14 -2.003 0.865 -1.184
H15 0.397 -1.094 -0.969
H16 -0.175 0.743 -3.376
H17 -0.485 -1.000 -3.368
H18 1.504 1.968 0.525
H19 0.045 -0.694 1.079
H20 2.050 1.657 3.889
H21 0.239 -1.053 3.609

Displacements:
C1 -0.012 0.030 -0.012
C2 -0.005 0.035 -0.004
C3 0.014 -0.023 -0.008
C4 -0.021 0.022 -0.008
F5 -0.002 0.007 -0.004
O6 0.023 -0.008 0.003
C7 0.024 -0.035 -0.019
C8 -0.017 0.006 0.033
B9 -0.008 0.009 0.001
O10 -0.010 -0.036 0.013
O11 -0.051 0.002 -0.013
H12 0.002 -0.006 0.006
H13 0.032 -0.018 -0.005
H14 -0.017 0.006 0.004
H15 0.008 -0.008 0.034
H16 0.007 0.008 -0.011
H17 -0.011 0.027 -0.013
H18 0.011 0.025 -0.012
H19 0.030 -0.007 -0.028
H20 0.013 -0.040 -0.051
H21 -0.016 0.011 0.004

Forces:
C1 1.426 -1.551 0.140
C2 0.440 -1.379 0.148
C3 -0.798 1.196 0.324
C4 1.177 -0.915 0.291
F5 -0.434 0.090 -0.064
O6 -0.190 -0.719 -0.701
C7 0.400 1.385 1.906
C8 0.329 0.299 -2.225
B9 -0.875 -1.289 0.287
O10 -0.048 0.933 -3.007
O11 1.038 1.374 0.681
H12 -0.433 0.120 0.037
H13 -0.793 1.593 -0.207
H14 -0.070 0.763 -0.129
H15 -0.116 -0.018 -0.337
H16 -0.213 0.556 -0.033
H17 -0.151 -0.171 -0.127
H18 -0.525 -1.194 -0.166
H19 -0.156 -0.073 0.372
H20 0.899 0.307 3.313
H21 -0.906 -1.306 -0.501

Work:
C1 0.033
C2 0.026
C3 0.021
C4 0.024
F5 -0.001
O6 0.000
C7 0.038
C8 0.039
B9 0.002
O10 0.036
O11 0.030
H12 0.001
H13 0.027
H14 -0.003
H15 0.006
H16 -0.002
H17 0.001
H18 0.017
H19 0.007
H20 0.085
H21 0.001

Sum of the work: 0.385 eV. Energy above the relaxed shape: 0.383 eV

# Cc1ccc([C@@H]2C=CCC[C@@H]2C=O)cc1

Positions:
C1 2.890 1.163 3.271
C2 1.776 0.613 2.355
C3 2.076 -0.250 1.389
C4 0.978 -0.649 0.464
C5 -0.216 -0.177 0.663
C6 -1.453 -0.549 -0.239
C7 -1.277 -1.991 -0.641
C8 -1.100 -2.298 -2.048
C9 -0.714 -1.307 -3.141
C10 -0.515 0.118 -2.470
C11 -1.638 0.362 -1.540
C12 -1.536 1.797 -0.962
O13 -2.477 2.520 -0.747
C14 -0.360 0.728 1.726
C15 0.498 0.995 2.521
H16 3.777 1.121 2.828
H17 2.745 2.090 3.923
H18 3.098 0.362 4.235
H19 3.027 -0.469 1.289
H20 1.302 -1.344 -0.088
H21 -2.320 -0.506 0.385
H22 -1.404 -2.793 -0.046
H23 -0.898 -3.300 -2.321
H24 -1.558 -1.313 -3.735
H25 0.229 -1.574 -3.713
H26 -0.659 0.835 -3.318
H27 0.412 0.196 -2.149
H28 -2.637 0.288 -1.818
H29 -0.383 2.158 -0.835
H30 -1.467 1.009 1.944
H31 0.347 1.778 3.419

Displacements:
C1 -0.034 0.047 -0.023
C2 -0.037 -0.071 -0.023
C3 0.018 -0.069 0.076
C4 -0.050 -0.041 -0.018
C5 0.065 -0.002 -0.025
C6 -0.035 0.022 -0.002
C7 0.003 -0.009 0.096
C8 -0.080 0.008 -0.042
C9 0.089 -0.012 -0.049
C10 0.058 0.017 0.057
C11 -0.044 -0.037 -0.107
C12 -0.049 -0.035 0.017
O13 -0.038 -0.018 -0.007
C14 0.168 0.043 -0.033
C15 -0.005 -0.114 -0.067
H16 -0.082 -0.112 0.078
H17 0.058 0.028 0.146
H18 0.009 -0.014 0.156
H19 -0.040 0.060 0.156
H20 0.060 -0.051 0.239
H21 0.016 0.004 0.032
H22 -0.007 -0.027 -0.048
H23 0.066 0.053 -0.042
H24 0.112 -0.025 0.024
H25 0.182 0.024 -0.005
H26 -0.017 -0.012 0.003
H27 -0.021 0.023 -0.042
H28 -0.033 0.026 0.005
H29 0.077 -0.067 0.036
H30 0.071 -0.025 0.006
H31 0.063 -0.002 0.010

Forces:
C1 -3.259 -2.185 5.311
C2 3.817 1.027 2.286
C3 -5.406 0.525 -1.716
C4 4.012 3.288 5.410
C5 -3.799 0.944 -1.185
C6 1.662 -0.687 0.111
C7 0.326 1.917 -7.500
C8 1.396 1.346 3.877
C9 1.872 0.643 2.687
C10 -5.178 -1.185 -5.239
C11 2.024 1.262 4.631
C12 1.789 0.312 -0.790
O13 0.481 -0.300 0.132
C14 -12.822 -2.494 -6.576
C15 6.100 6.623 10.527
H16 3.644 0.394 -2.010
H17 -0.216 -0.889 -1.657
H18 -0.791 1.697 -2.513
H19 4.354 -1.714 -1.052
H20 1.461 -5.123 -5.033
H21 -0.674 0.420 0.367
H22 -0.429 -2.219 2.334
H23 -0.321 -1.124 0.002
H24 -1.454 0.404 -2.000
H25 -1.318 -0.038 0.692
H26 0.487 -0.271 0.555
H27 4.092 0.517 2.172
H28 -1.480 -0.589 -1.295
H29 -2.239 -0.494 -0.011
H30 1.938 -0.068 -0.527
H31 -0.069 -1.937 -1.990

Work:
C1 0.057
C2 0.133
C3 0.132
C4 0.216
C5 0.110
C6 0.037
C7 0.368
C8 0.132
C9 -0.014
C10 0.310
C11 0.316
C12 0.056
O13 0.007
C14 1.022
C15 0.745
H16 0.250
H17 0.140
H18 0.211
H19 0.221
H20 0.427
H21 -0.001
H22 0.025
H23 0.040
H24 0.110
H25 0.122
H26 0.002
H27 0.083
H28 -0.014
H29 0.070
H30 -0.068
H31 0.010

Sum of the work: 5.255 eV. Energy above the relaxed shape: 5.220 eV